Calculated forces (±0.009 eV/Å), one bond to hydrogen stretched or pressed. Atoms in the order of the SMILES, hydrogens last

| molecule | bond | relaxed length (Å) | length (Å) | force on H, away from its neighbour (eV/Å) | energy above the relaxed shape (eV) |
| --- | --- | --- | --- | --- | --- |
| C#CCBc1ccc(Cl)cc1 | C7–H17 | 1.080 | 0.951 | 6.670 | 0.378 |
| O=CN(Cc1ccccc1)Cc1ccc(F)cc1 | C11–H28 | 1.090 | 1.417 | -4.403 | 0.979 |
| CC(=O)[C@H](O)/C=C\N | N8–H16 | 1.004 | 1.205 | -5.010 | 0.620 |
| C=C[C@H](Cl)S/C=C\F | C7–H14 | 1.078 | 1.186 | -2.850 | 0.170 |
| C=C[C@H]1C(=O)NC(=O)[C@H]1CCO | C10–H19 | 1.090 | 1.199 | -2.611 | 0.157 |
| CC#C[C@H](C=O)/C=C\[C@@H]1CO1 | C10–H21 | 1.082 | 0.995 | 3.869 | 0.154 |